Proton affinities, computed (isolated molecules, 298.15 K, machine-learned potential, ±2 kJ/mol)

CN(C)C1CCN(C(N)=O)C1

ion formed: atom | proton affinity (kJ/mol)
C[NH+](C)C1CCN(C(N)=O)C1: N | 958.2
CN(C)C1CCN(C(N)=[OH+])C1: O | 931.9

CC(C)COC(=O)CC=O

CC(C)COC(=[OH+])CC=O: O | 864.9

NCc1cccc(OCCc2ccccc2)c1

[NH3+]Cc1cccc(OCCc2ccccc2)c1: N | 964.3
NCc1cccc([OH+]CCc2ccccc2)c1: O | 851.3

CCOc1cc(C(C)C)ccc1N(C)c1ccccc1

CCOc1cc(C(C)C)ccc1[NH+](C)c1ccccc1: N | 971.9

CC#CC(O)C(=O)C[SiH3]

CC#CC(O)C(=[OH+])C[SiH3]: O | 862.3

CCOc1nn(C)c(C(F)F)c1F

CCOc1[nH+]n(C)c(C(F)F)c1F: N | 887.5
CC[OH+]c1nn(C)c(C(F)F)c1F: O | 770.7

CC(=O)Oc1cccc(C(=O)OCCl)c1

CC(=O)Oc1cccc(C(=[OH+])OCCl)c1: O | 831.6
CC(=[OH+])Oc1cccc(C(=O)OCCl)c1: O | 825.2